**Enthalpies of isomers, calculated (gas phase, 298.15 K)**

C6H12O2S (±0.018 eV)

isomer,ΔH relative to the lowest isomer listed (eV)
CSC(C)(C)CC(=O)O,0.000
CSC[C@@H](C)OC(C)=O,0.253
CCC(=O)C[C@@H](O)SC,0.735
COCC/C(O)=C/SC,1.693
C=C(C)[C@@H](O)C[S@](C)=O,1.913
C[S@@](=O)COCC1CC1,2.906

C10H20N2O2 (±0.01 eV)

isomer,ΔH relative to the lowest isomer listed (eV)
CN[C@@H]1CN[C@@H]2[C@@H](CCO[C@@H]2OC)C1,0.000
CN[C@@H]1CN[C@H]2[C@H](CCO[C@@H]2OC)C1,0.022
CN[C@@H]1CN[C@@H]2[C@@H](CCO[C@H]2OC)C1,0.191
CN[C@@H]1CN[C@H]2[C@@H](CCO[C@@H]2OC)C1,0.222

C3H3BrN2 (±0.013 eV)

isomer,ΔH relative to the lowest isomer listed (eV)
Brc1c[nH]cn1,0.000
Brc1ncc[nH]1,0.017
Brc1cnc[nH]1,0.062
Brc1cc[nH]n1,0.477
Brc1ccn[nH]1,0.521
Brc1cn[nH]c1,0.530
N#CCC(=N)Br,0.567
N#CN1C[C@@H]1Br,1.784

C5H5NO2 (±0.008 eV)

isomer,ΔH relative to the lowest isomer listed (eV)
C#C/C=C(\C)[N+](=O)[O-],0.000
C#C/C=C(/C)[N+](=O)[O-],0.175

C6H9NO2S (±0.009 eV)

isomer,ΔH relative to the lowest isomer listed (eV)
C=C/C=C(\N)C(=O)[S@@](C)=O,0.000
C=C/C=C(/N)C(=O)[S@@](C)=O,0.122

C13H14BrN5O2 (±0.013 eV)

isomer,ΔH relative to the lowest isomer listed (eV)
CN(C)c1cc(NC(=O)c2c[nH]cn2)c(Br)cc1/C=N/O,0.000
CN(C)c1cc(NC(=O)c2c[nH]cn2)c(Br)cc1/C=N\O,0.068

C7H14N2O (±0.009 eV)

isomer,ΔH relative to the lowest isomer listed (eV)
C=C[C@@H](O/C=C\N)N(C)C,0.000
C=C[C@@H](O/C=C/N)N(C)C,0.164

C4H6F2N2 (±0.008 eV)

isomer,ΔH relative to the lowest isomer listed (eV)
N/C=C\C=N\C(F)F,0.000
N/C=C/C=N/C(F)F,0.176
N/C=C/C=N\C(F)F,0.296
N/C=C\C=N/C(F)F,0.394